Computed conformers (gas phase, atoms numbered as in the SMILES, hydrogens last, ±0.1 kcal/mol):

CC[C@]1(O)[C@@](C)(B(O)O)CC[C@H]2NC[C@H](OC)CC[C@]21B(O)O:

conformer: shape | ΔE (kcal/mol)
- 1: C1-C2-C3-O4 19°; C2-C3-O4-H29 -156°; C3-C5-B7-O8 138°; C5-B7-O8-H33 -7°; C5-B7-O9-H34 -177°; C2 on C3 axial; O4 on C3 equatorial; C6 on C5 equatorial; B7 on C5 axial; N13 on C12 equatorial; C19 on C20 axial; B21 on C20 equatorial; hydrogen bond O4-H···O9 1.84 Å; hydrogen bond N13-H···O22 2.08 Å; hydrogen bond O23-H···O4 1.83 Å | 0.00
- 2: C1-C2-C3-O4 -176°; C2-C3-O4-H29 -33°; C3-C5-B7-O8 -41°; C5-B7-O8-H33 13°; C5-B7-O9-H34 174°; C2 on C3 axial; O4 on C3 equatorial; C6 on C5 equatorial; B7 on C5 axial; N13 on C12 equatorial; C19 on C20 axial; B21 on C20 equatorial; hydrogen bond O8-H···O4 1.85 Å; hydrogen bond N13-H···O22 2.19 Å; hydrogen bond O23-H···O4 2.09 Å | 4.82
- 3: C1-C2-C3-O4 16°; C2-C3-O4-H29 70°; C3-C5-B7-O8 -59°; C5-B7-O8-H33 -172°; C5-B7-O9-H34 -5°; C2 on C3 axial; O4 on C3 equatorial; C6 on C5 equatorial; B7 on C5 axial; N13 on C12 equatorial; C19 on C20 axial; B21 on C20 equatorial; hydrogen bond O4-H···O23 2.04 Å | 10.43
- 4: C1-C2-C3-O4 9°; C2-C3-O4-H29 -149°; C3-C5-B7-O8 140°; C5-B7-O8-H33 172°; C5-B7-O9-H34 -177°; hydrogen bond O4-H···O9 1.78 Å; hydrogen bond O22-H···O4 1.80 Å | 11.89
- 5: C1-C2-C3-O4 147°; C2-C3-O4-H29 45°; C3-C5-B7-O8 21°; C5-B7-O8-H33 175°; C5-B7-O9-H34 -174° | 23.98

CC[C@]1(O)[C@@](C)(B(O)O)CC[C@@H]2NC[C@H](OC)CC[C@]21B(O)O:

- 1: C1-C2-C3-O4 -17°; C2-C3-O4-H29 -179°; C3-C5-B7-O8 -154°; C5-B7-O8-H33 -176°; C5-B7-O9-H34 -3°; C2 on C3 equatorial; O4 on C3 axial; C6 on C5 axial; B7 on C5 equatorial; N13 on C12 equatorial; C19 on C20 equatorial; B21 on C20 axial; hydrogen bond O9-H···O4 1.83 Å; hydrogen bond O23-H···N13 1.86 Å | 0.00
- 2: C1-C2-C3-O4 -33°; C2-C3-O4-H29 58°; C3-C5-B7-O8 19°; C5-B7-O8-H33 1°; C5-B7-O9-H34 -177°; hydrogen bond O8-H···O4 1.76 Å | 15.35
- 3: C1-C2-C3-O4 59°; C2-C3-O4-H29 54°; C3-C5-B7-O8 -147°; C5-B7-O8-H33 5°; C5-B7-O9-H34 -14°; hydrogen bond O9-H···O4 1.79 Å | 16.64
- 4: C1-C2-C3-O4 -50°; C2-C3-O4-H29 -167°; C3-C5-B7-O8 -34°; C5-B7-O8-H33 -175°; C5-B7-O9-H34 174°; hydrogen bond O4-H···O8 1.92 Å | 17.47
- 5: C1-C2-C3-O4 -10°; C2-C3-O4-H29 -63°; C3-C5-B7-O8 28°; C5-B7-O8-H33 177°; C5-B7-O9-H34 -174°; C2 on C3 equatorial; O4 on C3 axial; C6 on C5 axial; B7 on C5 equatorial; N13 on C12 equatorial; C19 on C20 equatorial; B21 on C20 axial; hydrogen bond O4-H···O8 1.91 Å; hydrogen bond N13-H···O22 2.20 Å | 17.65

CC[C@]1(O)C[C@H](NN)NC[C@]1(S)Cl:

- 1: C1-C2-C3-O4 59°; C2-C3-O4-H19 68°; C5-C6-N7-N8 -177°; C6-N7-N8-H24 97°; C10-C11-S12-H29 -21°; C2 on C3 equatorial; O4 on C3 axial; N7 on C6 equatorial; S12 on C11 equatorial; Cl13 on C11 axial | 0.00
- 2: C1-C2-C3-O4 59°; C2-C3-O4-H19 -50°; C5-C6-N7-N8 71°; C6-N7-N8-H24 31°; C10-C11-S12-H29 71°; C2 on C3 equatorial; O4 on C3 axial; N7 on C6 equatorial; S12 on C11 equatorial; Cl13 on C11 axial | 0.58
- 3: C1-C2-C3-O4 58°; C2-C3-O4-H19 65°; C5-C6-N7-N8 -51°; C6-N7-N8-H24 -77°; C10-C11-S12-H29 -162°; C2 on C3 equatorial; O4 on C3 axial; N7 on C6 equatorial; S12 on C11 equatorial; Cl13 on C11 axial | 0.81
- 4: C1-C2-C3-O4 60°; C2-C3-O4-H19 64°; C5-C6-N7-N8 -53°; C6-N7-N8-H24 -144°; C10-C11-S12-H29 -164°; C2 on C3 equatorial; O4 on C3 axial; N7 on C6 equatorial; S12 on C11 equatorial; Cl13 on C11 axial | 1.87
- 5: C1-C2-C3-O4 -55°; C2-C3-O4-H19 -62°; C5-C6-N7-N8 70°; C6-N7-N8-H24 -153°; C10-C11-S12-H29 77°; C2 on C3 equatorial; O4 on C3 axial; N7 on C6 equatorial; S12 on C11 equatorial; Cl13 on C11 axial | 2.36

CC[C@]1(O)CC[C@H]2CC[C@H](CO)[C@]2(/N=C/c2nnns2)[C@@H]1NN:

- 1: C1-C2-C3-O4 53°; C2-C3-O4-H29 160°; C9-C10-C11-O12 165°; C10-C11-O12-H42 70°; C10-C13-N14-C15 7°; C2 on C3 equatorial; O4 on C3 axial; C8 on C7 equatorial; C10 on C13 equatorial; N14 on C13 axial; N22 on C21 axial; hydrogen bond O4-H···N14 1.83 Å | 0.00
- 2: C1-C2-C3-O4 -54°; C2-C3-O4-H29 -64°; C9-C10-C11-O12 174°; C10-C11-O12-H42 99°; C10-C13-N14-C15 -67°; C2 on C3 equatorial; O4 on C3 axial; C8 on C7 equatorial; C10 on C13 equatorial; N14 on C13 axial; N22 on C21 axial | 2.43
- 3: C1-C2-C3-O4 54°; C2-C3-O4-H29 161°; C9-C10-C11-O12 -54°; C10-C11-O12-H42 161°; C10-C13-N14-C15 14°; C2 on C3 equatorial; O4 on C3 axial; C8 on C7 equatorial; C10 on C13 equatorial; N14 on C13 axial; N22 on C21 axial; hydrogen bond O4-H···N14 1.81 Å; hydrogen bond N22-H···O12 1.95 Å | 4.17
- 4: C1-C2-C3-O4 -58°; C2-C3-O4-H29 62°; C9-C10-C11-O12 168°; C10-C11-O12-H42 77°; C10-C13-N14-C15 -65°; C2 on C3 equatorial; O4 on C3 axial; C8 on C7 equatorial; C10 on C13 equatorial; N14 on C13 axial; N22 on C21 axial | 6.57
- 5: C1-C2-C3-O4 58°; C2-C3-O4-H29 46°; C9-C10-C11-O12 -57°; C10-C11-O12-H42 164°; C10-C13-N14-C15 -70°; C2 on C3 equatorial; O4 on C3 axial; C8 on C7 equatorial; C10 on C13 equatorial; N14 on C13 axial; N22 on C21 axial; hydrogen bond N22-H···O12 1.95 Å | 6.71

CC[C@]1(O)CC[C@H]2CC[C@@H](CO)[C@]2(/N=C/c2nnns2)[C@H]1NN:

- 1: C1-C2-C3-O4 62°; C2-C3-O4-H29 71°; C9-C10-C11-O12 -168°; C10-C11-O12-H42 -33°; C10-C13-N14-C15 48°; C2 on C3 equatorial; O4 on C3 axial; C8 on C7 equatorial; C10 on C13 equatorial; N14 on C13 axial; N22 on C21 equatorial; hydrogen bond N23-H···N14 2.21 Å | 0.00
- 2: C1-C2-C3-O4 -178°; C2-C3-O4-H29 165°; C9-C10-C11-O12 37°; C10-C11-O12-H42 -88°; C10-C13-N14-C15 10°; C2 on C3 equatorial; O4 on C3 axial; C8 on C7 equatorial; C10 on C13 equatorial; N14 on C13 axial; N22 on C21 equatorial; hydrogen bond O4-H···N14 1.87 Å; hydrogen bond N23-H···O4 2.10 Å | 1.53
- 3: C1-C2-C3-O4 -177°; C2-C3-O4-H29 79°; C9-C10-C11-O12 -61°; C10-C11-O12-H42 -65°; C10-C13-N14-C15 -65°; C2 on C3 equatorial; O4 on C3 axial; C8 on C7 equatorial; C10 on C13 equatorial; N14 on C13 axial; N22 on C21 equatorial | 3.85
- 4: C1-C2-C3-O4 -171°; C2-C3-O4-H29 -42°; C9-C10-C11-O12 42°; C10-C11-O12-H42 46°; C10-C13-N14-C15 -120°; C2 on C3 equatorial; O4 on C3 axial; C8 on C7 equatorial; C10 on C13 equatorial; N14 on C13 axial; N22 on C21 equatorial; hydrogen bond O12-H···N14 2.08 Å | 4.53
- 5: C1-C2-C3-O4 61°; C2-C3-O4-H29 74°; C9-C10-C11-O12 53°; C10-C11-O12-H42 -172°; C10-C13-N14-C15 43°; C2 on C3 equatorial; O4 on C3 axial; C8 on C7 equatorial; C10 on C13 equatorial; N14 on C13 axial; N22 on C21 equatorial; hydrogen bond N23-H···N14 2.15 Å | 5.48

CC[C@]1(O)CC[C@H]2CC[C@@H](CO)[C@]2(/N=C\c2nnns2)[C@@H]1NN:

- 1: C1-C2-C3-O4 59°; C2-C3-O4-H29 -60°; C9-C10-C11-O12 -170°; C10-C11-O12-H42 -91°; C10-C13-N14-C15 -102°; C2 on C3 equatorial; O4 on C3 axial; C8 on C7 equatorial; C10 on C13 equatorial; N14 on C13 axial; N22 on C21 axial; hydrogen bond O12-H···N17 1.91 Å; hydrogen bond N23-H···O12 2.04 Å | 0.00
- 2: C1-C2-C3-O4 48°; C2-C3-O4-H29 -68°; C9-C10-C11-O12 -168°; C10-C11-O12-H42 -97°; C10-C13-N14-C15 -101°; C2 on C3 equatorial; O4 on C3 axial; C8 on C7 equatorial; C10 on C13 equatorial; N14 on C13 axial; N22 on C21 axial; hydrogen bond O12-H···N17 1.91 Å; hydrogen bond N23-H···O12 2.00 Å | 2.90
- 3: C1-C2-C3-O4 177°; C2-C3-O4-H29 -57°; C9-C10-C11-O12 -169°; C10-C11-O12-H42 -98°; C10-C13-N14-C15 -101°; C2 on C3 equatorial; O4 on C3 axial; C8 on C7 equatorial; C10 on C13 equatorial; N14 on C13 axial; N22 on C21 axial; hydrogen bond O12-H···N17 1.92 Å; hydrogen bond N23-H···O12 2.08 Å | 4.59
- 4: C1-C2-C3-O4 62°; C2-C3-O4-H29 -65°; C9-C10-C11-O12 -59°; C10-C11-O12-H42 -61°; C10-C13-N14-C15 -99°; C2 on C3 equatorial; O4 on C3 axial; C8 on C7 equatorial; C10 on C13 equatorial; N14 on C13 axial; N22 on C21 axial | 7.05
- 5: C1-C2-C3-O4 -55°; C2-C3-O4-H29 81°; C9-C10-C11-O12 -59°; C10-C11-O12-H42 -178°; C10-C13-N14-C15 -100° | 9.57